Computed conformers (isolated molecules, atoms numbered as in the SMILES, hydrogens last, machine-learned potential, ±0.4 kJ/mol):

CCO[C@@H]1CC[C@@H](C[C@@H](O)C(=O)OC)C[C@@H]1C

conformer: shape | energy above the lowest (kJ/mol)
1: C1-C2-O3-C4 -172°; C2-O3-C4-C5 -75°; C6-C7-C8-C9 -178°; C7-C8-C9-O10 -79°; C8-C9-O10-H32 127°; O3 on C4 axial; C8 on C7 axial; C17 on C16 equatorial; hydrogen bond O10-H···O12 2.06 Å | 0.00
2: C1-C2-O3-C4 73°; C2-O3-C4-C5 -115°; C6-C7-C8-C9 -178°; C7-C8-C9-O10 -78°; C8-C9-O10-H32 128°; O3 on C4 axial; C8 on C7 axial; C17 on C16 equatorial; hydrogen bond O10-H···O12 2.07 Å | 5.77
3: C1-C2-O3-C4 -177°; C2-O3-C4-C5 -78°; C6-C7-C8-C9 -177°; C7-C8-C9-O10 54°; C8-C9-O10-H32 89°; O3 on C4 equatorial; C8 on C7 equatorial; C17 on C16 axial | 7.22
4: C1-C2-O3-C4 -178°; C2-O3-C4-C5 -77°; C6-C7-C8-C9 67°; C7-C8-C9-O10 -62°; C8-C9-O10-H32 136°; O3 on C4 equatorial; C8 on C7 equatorial; C17 on C16 axial; hydrogen bond O10-H···O12 2.05 Å | 7.94
5: C1-C2-O3-C4 -84°; C2-O3-C4-C5 -85°; C6-C7-C8-C9 -173°; C7-C8-C9-O10 58°; C8-C9-O10-H32 154°; O3 on C4 equatorial; C8 on C7 equatorial; C17 on C16 axial | 11.69

CCO[C@@H]1CC[C@@H](C[C@H](O)C(=O)OC)C[C@@H]1C

1: C1-C2-O3-C4 -85°; C2-O3-C4-C5 -87°; C6-C7-C8-C9 -59°; C7-C8-C9-O10 -54°; C8-C9-O10-H32 -120°; O3 on C4 axial; C8 on C7 axial; C17 on C16 equatorial; hydrogen bond O10-H···O12 2.05 Å | 0.00
2: C1-C2-O3-C4 -166°; C2-O3-C4-C5 -66°; C6-C7-C8-C9 -178°; C7-C8-C9-O10 -179°; C8-C9-O10-H32 -89°; O3 on C4 axial; C8 on C7 axial; C17 on C16 equatorial; hydrogen bond O10-H···O12 2.20 Å | 0.42
3: C1-C2-O3-C4 172°; C2-O3-C4-C5 -168°; C6-C7-C8-C9 79°; C7-C8-C9-O10 -58°; C8-C9-O10-H32 -120°; O3 on C4 equatorial; C8 on C7 equatorial; C17 on C16 axial; hydrogen bond O10-H···O12 2.03 Å | 1.62
4: C1-C2-O3-C4 -179°; C2-O3-C4-C5 -79°; C6-C7-C8-C9 -93°; C7-C8-C9-O10 -180°; C8-C9-O10-H32 -91°; O3 on C4 equatorial; C8 on C7 equatorial; C17 on C16 axial; hydrogen bond O10-H···O12 2.20 Å | 4.87
5: C1-C2-O3-C4 -177°; C2-O3-C4-C5 -77°; C6-C7-C8-C9 -64°; C7-C8-C9-O10 -58°; C8-C9-O10-H32 -149°; O3 on C4 equatorial; C8 on C7 equatorial; C17 on C16 axial | 5.70